Calculated electron affinities of radicals (gas phase, 298.15 K, machine-learned potential, ±2 kJ/mol):

radical: anion | electron affinity (kJ/mol)
CC(C)(C)c1cccc(NCC[NH])c1: CC(C)(C)c1cccc(NCC[NH-])c1 | 134
CC(C)(C)c1cccc(NC[NH])c1: CC(C)(C)c1cccc(NC[NH-])c1 | 134
CC(C)(C)c1cccc(N[CH]C(=O)O)c1: CC(C)(C)c1cccc(N[CH-]C(=O)O)c1 | 137
CC(C)C[N]c1cccc(C(C)(C)C)c1: CC(C)C[N-]c1cccc(C(C)(C)C)c1 | 165
CC(C)(C)c1cccc([N]CC2CC2)c1: CC(C)(C)c1cccc([N-]CC2CC2)c1 | 166
CC(C)(C)c1cccc([N]CN)c1: CC(C)(C)c1cccc([N-]CN)c1 | 171
CC(C)(C)c1cccc(N[CH]S(C)(=O)=O)c1: CC(C)(C)c1cccc(N[CH-]S(C)(=O)=O)c1 | 176
CC(C)(C)c1cccc([N]Cc2ccccc2)c1: CC(C)(C)c1cccc([N-]Cc2ccccc2)c1 | 178
CC(C)(C)c1cccc([N]CCN)c1: CC(C)(C)c1cccc([N-]CCN)c1 | 179
CC(C)C[N]c1cccc(C(=O)O)c1: CC(C)C[N-]c1cccc(C(=O)O)c1 | 195
CC(C)(C)c1cccc([N]CS)c1: CC(C)(C)c1cccc([N-]CS)c1 | 195
CC(C)(C)c1cccc([N]CCO)c1: CC(C)(C)c1cccc([N-]CCO)c1 | 199
CC(C)(C)c1cccc([N]CS(C)(=O)=O)c1: CC(C)(C)c1cccc([N-]CS(C)(=O)=O)c1 | 228
CC(C)(C)c1cccc(NC[S])c1: CC(C)(C)c1cccc(NC[S-])c1 | 238
[CH2]S(=O)(=O)CNc1cccc(C(C)(C)C)c1: [CH2-]S(=O)(=O)CNc1cccc(C(C)(C)C)c1 | 238
CC(C)(C)c1cccc(NCC[O])c1: CC(C)(C)c1cccc(NCC[O-])c1 | 238
CC(C)(C)c1cccc([N]C[N+](=O)[O-])c1: CC(C)(C)c1cccc([N-]C[N+](=O)[O-])c1 | 238
CC(C)(C)c1cccc([N]CC(=O)O)c1: CC(C)(C)c1cccc([N-]CC(=O)O)c1 | 240
CC(C)CNc1cccc(C([O])=O)c1: CC(C)CNc1cccc(C(=O)[O-])c1 | 340